Reaction enthalpies from bond strengths, computed (gas phase, 298.15 K, bond dissociation enthalpies in kJ/mol, machine-learned potential, ±2 kJ/mol):

C=Cc1nc(CN)co1 + Cl -> NCCl + C=Cc1ncco1
Broken: C-C in C=Cc1nc(CN)co1 433.9, Cl-H in Cl 431.1
Formed: C-Cl in NCCl 342.8, C-H in C=Cc1ncco1 495.8
ΔH = 865.0 - 838.6 = 26.4 kJ/mol